Computed enthalpies of isomers (gas phase, 298.15 K, ±0.01 eV)

C8H10F3NO:

isomer	enthalpy above the lowest of these (eV)
C#CCC/N=C(\CC(F)(F)F)OC	0.000
C#CCC/N=C(/CC(F)(F)F)OC	0.251

C9H12O:

isomer	enthalpy above the lowest of these (eV)
C#CC/C=C/COCC=C	0.000
C#CC/C=C\COCC=C	0.078

C6H9N:

isomer	enthalpy above the lowest of these (eV)
C#CN1C[C@H]1CC	2.167
C[C@H]1C[C@@H]1CC#N	0.000
C=CN1C=CCC1	0.296
C=C[C@H]1CN1C=C	1.476